**Bonds broken and formed, calculated (isolated molecules, 298.15 K, bond dissociation enthalpies in kcal/mol, ±0.5 kcal/mol)**

C=CCC(C)(O)C#N + C → CC(C)(O)C#N + C=CC: ΔH 3.8 kcal/mol
  broken: C-C in C=CCC(C)(O)C#N 64.3, C-H in C 104.7
  formed: C-C in CC(C)(O)C#N 77.8, C-H in C=CC 87.4